**Calculated bonds broken and formed (gas phase, 298.15 K, bond dissociation enthalpies in kJ/mol, machine-learned potential, ±3 kJ/mol)**

COCC(=O)c1cccc(Cc2ccccc2)c1 + F -> COCC(=O)F + c1ccc(Cc2ccccc2)cc1: ΔH 3.6 kJ/mol
  broken: C-C in COCC(=O)c1cccc(Cc2ccccc2)c1 407.3, F-H in F 570.3
  formed: C-F in COCC(=O)F 503.7, C-H in c1ccc(Cc2ccccc2)cc1 470.3

O=[N+]([O-])N1CCOC(O)C1 + Br -> O=[N+]([O-])N1CCOC(Br)C1 + O: ΔH 3.3 kJ/mol
  broken: C-O in O=[N+]([O-])N1CCOC(O)C1 414.1, Br-H in Br 364.7
  formed: C-Br in O=[N+]([O-])N1CCOC(Br)C1 279.1, O-H in O 496.4